# Computed enthalpies of isomers of C14H15ClO (isolated molecules, 298.15 K, machine-learned potential, ±0.011 eV)

isomer: ΔH relative to the lowest isomer listed (eV)
- C=CC/C=C\[C@H](OC=C)c1ccc(Cl)cc1: 0.029
- C=CC/C=C/[C@H](OC=C)c1ccc(Cl)cc1: 0.000